Proton affinities (calculated, isolated molecules, 298.15 K, machine-learned potential, ±2 kJ/mol)

**NC(=O)c1nc(C(F)(F)F)cs1**

| ion formed | atom | proton affinity (kJ/mol) |
| --- | --- | --- |
| NC(=O)c1[nH+]c(C(F)(F)F)cs1 | N | 843 |
| NC(=[OH+])c1nc(C(F)(F)F)cs1 | O | 840 |

**NC(=O)c1nc(C2CC2)cs1**

| ion formed | atom | proton affinity (kJ/mol) |
| --- | --- | --- |
| NC(=O)c1[nH+]c(C2CC2)cs1 | N | 915 |
| NC(=[OH+])c1nc(C2CC2)cs1 | O | 892 |

**NC(=O)c1nc(C=O)cs1**

| ion formed | atom | proton affinity (kJ/mol) |
| --- | --- | --- |
| NC(=O)c1[nH+]c(C=O)cs1 | N | 866 |
| NC(=[OH+])c1nc(C=O)cs1 | O | 847 |
| NC(=O)c1nc(C=[OH+])cs1 | O | 827 |